A relaxed molecule: computed positions (Å); atoms in no particular order

atom,x (Å),y (Å),z (Å)
O1,-0.945,0.784,0.243
C2,1.670,-0.080,0.282
H3,-1.121,-0.404,-1.445
H4,3.710,0.119,0.780
C5,0.648,-0.919,-0.396
C6,2.946,-0.471,0.296
C7,-0.796,-0.455,-0.399
H8,3.234,-1.394,-0.188
H9,1.341,0.834,0.750
H10,-2.333,2.164,0.741
H11,-2.931,0.489,0.751
O12,0.917,-1.966,-0.947
H13,-1.392,-1.232,0.093
H14,-2.655,1.325,-0.792
C15,-2.290,1.206,0.232

Bonds of each atom but hydrogen, with their lengths:
O1: C7 1.403, C15 1.410
C2: C5 1.486, C6 1.335, H9 1.078
C5: C2 1.486, C7 1.517, O12 1.213
C6: C2 1.335, H4 1.080, H8 1.081
C7: O1 1.403, H3 1.097, C5 1.517, H13 1.096
O12: C5 1.213
C15: O1 1.410, H10 1.086, H11 1.093, H14 1.094

Double bonds: C2=C6, C5=O12

SMILES: C=CC(=O)COC

Atoms in the order of the SMILES: C6, C2, C5, O12, C7, O1, C15